# Enthalpies of isomers, computed (gas phase, 298.15 K)

## C7H9F2NO2 (±0.5 kcal/mol)

isomer	relative enthalpy (kcal/mol)
C=C(C)CC(=O)O/N=C/C(F)F	44.7
C=C[C@@H](O/C=C/C(N)=O)C(F)F	17.8
C=C[C@@H](N/C=C/C(F)F)C(=O)O	11.6
N[C@@](O)(Cc1ccco1)C(F)F	5.9
CC(=O)N/C=C\[C@@H](C=O)C(F)F	1.2
CC(=O)C[C@@](O)(C#N)CC(F)F	1.1
CC(=O)NCC(=O)/C=C/C(F)F	0.2
N#CC[C@@H](O)CC(=O)CC(F)F	0.0

## C17H26N4 (±0.3 kcal/mol)

isomer	relative enthalpy (kcal/mol)
CN(C)/C(=C\c1cccnn1)C[C@@H]1NC[C@@H]2CCCC[C@@H]21	4.5
CN(C)/C(=C\c1cccnn1)C[C@@H]1NC[C@@H]2CCCC[C@H]21	3.6
CN(C)/C(=C/c1cccnn1)C[C@@H]1NC[C@H]2CCCC[C@@H]21	1.5
CN(C)/C(=C/c1cccnn1)C[C@@H]1NC[C@H]2CCCC[C@H]21	0.0

## C15H21F3N2O2 (±0.3 kcal/mol)

isomer	relative enthalpy (kcal/mol)
CCO[C@@H]1C[C@H](Cc2onc3c2CC3)[C@H](C(F)(F)F)CCN1	2.2
CCO[C@@H]1C[C@@H](Cc2onc3c2CC3)[C@@H](C(F)(F)F)CCN1	0.5
CCO[C@@H]1C[C@H](Cc2onc3c2CC3)[C@@H](C(F)(F)F)CCN1	0.5
CCO[C@@H]1C[C@@H](Cc2onc3c2CC3)[C@H](C(F)(F)F)CCN1	0.0

## C7H9F3OS (±0.2 kcal/mol)

isomer	relative enthalpy (kcal/mol)
C[S@@](=O)[C@H]1CCC=C1C(F)(F)F	0.4
C[S@@](=O)[C@@H]1CCC=C1C(F)(F)F	0.0

## C14H21N3S (±0.3 kcal/mol)

isomer	relative enthalpy (kcal/mol)
c1cc(NC[C@@H]2S[C@@H]3NCC[C@H]4CCC[C@]423)c[nH]1	40.1
c1cc(NC[C@@H]2S[C@@H]3NCC[C@@H]4CCC[C@]423)c[nH]1	9.9
c1cc(NC[C@@H]2S[C@@H]3NCC[C@@H]4CCC[C@@]423)c[nH]1	3.6
c1cc(NC[C@@H]2S[C@@H]3NCC[C@H]4CCC[C@@]423)c[nH]1	0.0

## C7H8FNO (±0.5 kcal/mol)

isomer	relative enthalpy (kcal/mol)
Fc1cc(C2CCC2)no1	57.4
C=CCc1cc(CF)on1	52.7
C=C(C)c1cc(CF)on1	47.6
FCc1ccc([C@@H]2CO2)[nH]1	36.8
Fc1coc2c1NCCC2	28.5
COc1cccnc1CF	19.9
CCOc1ccncc1F	17.7
CCOc1cncc(F)c1	17.1
Fc1nc2c(o1)CCCC2	7.6
NCc1cccc(O)c1F	5.8
OCCc1ccc(F)nc1	5.5
NCc1c(O)cccc1F	0.0